**Reaction enthalpies from bond strengths (computed, gas phase, 298.15 K, bond dissociation enthalpies in kcal/mol, ±0.5 kcal/mol)**

CCOC(=O)CC(F)(F)F + F -> FCC(F)(F)F + CCOC=O; broken C-C in CCOC(=O)CC(F)(F)F 92.3, F-H in F 136.3; formed C-F in FCC(F)(F)F 110.3, C-H in CCOC=O 98.9; ΔH 228.6 - 209.2 = 19.4 kcal/mol

CCOC(=O)CC1CCC1 + CCl -> CCOC(=O)CC + ClC1CCC1; broken C-C in CCOC(=O)CC1CCC1 87.1, C-Cl in CCl 83.6; formed C-C in CCOC(=O)CC 86.6, C-Cl in ClC1CCC1 87.2; ΔH 170.7 - 173.8 = -3.1 kcal/mol

CCOC(=O)CC=O + O -> O=CCC(=O)OCCO + [H][H]; broken C-H in CCOC(=O)CC=O 103.0, O-H in O 118.6; formed C-O in O=CCC(=O)OCCO 97.3, H-H in [H][H] 104.1; ΔH 221.6 - 201.4 = 20.2 kcal/mol

CCOC(=O)CCO + C -> CCCO + CCOC=O; broken C-C in CCOC(=O)CCO 95.9, C-H in C 104.7; formed C-C in CCCO 89.7, C-H in CCOC=O 98.9; ΔH 200.6 - 188.6 = 12.0 kcal/mol